Calculated enthalpies of isomers (isolated molecules, 298.15 K, ±0.3 kcal/mol)

C9H13N

isomer	enthalpy above the lowest of these (kcal/mol)
C#CC/C=C/C=C/N(C)C	0.0
C#CC/C=C\C=C\N(C)C	1.4
C#CC/C=C/C=C\N(C)C	4.2
C#CC/C=C\C=C/N(C)C	6.2

C11H15F3N4O2S

isomer	enthalpy above the lowest of these (kcal/mol)
Nc1cnc(S(=O)(=O)N[C@H]2CCC[C@H](C(F)(F)F)C2)cn1	0.0
Nc1cnc(S(=O)(=O)N[C@H]2CCC[C@@H](C(F)(F)F)C2)cn1	0.3